Geometry, computed (gas phase, Å, at the energy minimum)

39
C13H19NO6
H 2.0259 -0.8817 -1.5342
O 2.0111 3.0315 -1.3344
H -1.9289 2.0882 1.8299
C 1.0691 0.9265 -0.8633
H -2.6044 0.4896 2.1051
O -1.7493 0.6769 -1.7697
H -1.1905 -3.1258 2.4115
H 2.0627 -0.6560 0.2020
C -1.8472 -1.8336 0.8821
H -0.4422 -1.3043 -1.4260
C -2.0343 -2.4587 2.2324
C 0.1747 -1.3940 -0.5302
C 1.4355 -0.5385 -0.6846
H -2.9696 -3.0089 2.2649
C -2.0474 0.7198 -0.6017
O -3.3108 0.9433 -0.2021
H 3.5876 4.0204 -0.4119
H -0.9738 0.8701 2.6823
H 0.5761 -3.1410 -2.3832
C -1.0669 0.5599 0.5568
O 3.4254 1.4308 -0.6479
C 0.1842 1.4170 0.2879
H -0.1162 2.4505 0.1111
H 0.5226 1.0627 -1.7955
H -2.0163 -1.6935 3.0088
C 0.5734 -2.8472 -0.3458
N 0.8372 -3.5199 -1.4936
O -2.6064 -2.0350 -0.0431
H 2.7311 4.8703 -1.7294
H -3.8400 0.9716 -1.0095
C -1.6880 1.0270 1.8739
C 2.3085 1.7848 -0.9297
C -0.6372 -0.9265 0.6787
H 1.0610 -4.4961 -1.4274
O 0.6971 -3.3598 0.7539
C 3.1314 3.9209 -1.3935
H 0.7761 1.4044 1.2087
H 3.8739 3.5472 -2.0934
H 0.0049 -0.9931 1.5602

Structure: COC(=O)[C@H]1C[C@@H](C(N)=O)[C@H](C(C)=O)[C@](C)(C(=O)O)C1

28
C8H13N3O4
N -0.4128 3.4750 1.0371
C -0.2732 -2.1859 -0.2909
H 2.7988 2.3730 -2.2550
H -1.9840 0.0319 1.3092
C -0.9007 2.2745 0.6359
H -0.8499 4.2819 0.6256
C -0.8239 -4.4183 0.1090
N 2.1204 1.7348 -1.8813
O 2.2558 2.6644 0.1821
H -0.1346 -4.4809 0.9468
O -1.9289 2.1554 -0.0141
H -0.5640 -0.8996 1.8064
H -1.7896 -0.8089 -0.8729
H -1.7222 -4.9915 0.3053
C -0.8246 -0.7825 -0.3757
H 1.8084 0.9422 -2.4148
O 0.8916 -2.4864 -0.3422
H 0.5768 3.5308 1.2236
C 1.8213 1.8038 -0.5691
C -0.9503 -0.1956 1.0698
C -0.0778 1.0640 1.0459
H 0.4317 1.2501 1.9886
C 0.9168 0.6967 -0.0756
N 0.0984 0.0804 -1.1196
O -1.2622 -3.0669 -0.0756
H -0.4754 0.8147 -1.5254
H 1.5805 -0.0805 0.3148
H -0.3263 -4.7767 -0.7880

Structure: COC(=O)[C@H]1C[C@H](C(N)=O)[C@H](C(N)=O)N1

28
C8H13N3O4
O 1.0947 0.6090 -1.6221
H -0.7348 -2.7307 0.0853
H 0.4078 0.7664 1.8876
H -2.3703 -1.4814 1.2138
H -0.9228 2.9204 -0.9326
H 3.4739 -2.0527 0.4810
N -0.1857 1.5850 1.9346
H -2.8401 0.5751 0.3828
N -0.9993 -1.0965 -1.1953
H 0.1861 2.4399 2.3088
O 1.6505 -2.1454 -0.5125
O 1.3946 -0.7277 1.2023
C -0.5646 -1.6540 0.0861
O -1.8737 2.7537 0.9912
C -1.7639 0.4420 0.4471
H -1.9858 0.6731 -1.7088
C -1.2812 1.6934 1.1609
N -0.1369 2.4935 -1.3983
C 0.9209 -1.4381 0.3424
C -1.4448 -0.9250 1.0900
C -1.2181 0.3308 -1.0137
C 3.0537 -1.8463 -0.4993
H 3.1957 -0.7998 -0.7540
H -0.3038 -1.2582 -1.9145
H 0.6888 3.0489 -1.5367
H 3.4933 -2.4908 -1.2510
H -0.9733 -0.8385 2.0649
C 0.0393 1.1541 -1.3400

Structure: COC(=O)[C@H]1C[C@@H](C(N)=O)[C@@H](C(N)=O)N1

31
C10H14ClN3O3
H -5.0911 -2.1131 1.8785
C 0.5216 0.5719 -0.6919
C -4.7137 -1.9849 0.8710
C 1.9000 -0.0487 -0.8060
H 0.7864 0.3810 1.4511
N 2.9567 0.8842 -0.4190
C 0.1581 0.9482 0.7625
H 0.4952 1.4490 -1.3384
C -2.7208 -1.3137 -0.1374
O -3.1986 -1.5294 -1.2198
H -4.7297 -2.9268 0.3295
C 2.9827 2.2174 -0.2531
N 4.2064 2.6253 0.0290
H 2.0964 -0.3300 -1.8443
H -1.5755 0.3458 1.9802
Cl -2.4108 1.7061 0.2680
H -0.1264 -1.3198 -1.6206
O -3.3665 -1.5205 1.0204
H 5.9670 1.4140 0.2166
H 0.2738 2.0058 0.9843
H -1.2351 0.0216 -1.8683
H -0.7869 -1.5532 0.6829
C -1.2763 0.4835 0.9473
C 4.9113 1.4665 0.0187
H -5.3029 -1.2502 0.3289
C -1.3301 -0.7935 0.1132
H 2.8864 -1.4523 0.0452
C -0.5575 -0.4378 -1.1528
H 2.1128 2.8424 -0.3430
O 1.9639 -1.1737 0.0211
N 4.2031 0.3850 -0.2535

Structure: COC(=O)[C@H]1C[C@H]([C@H](O)n2cncn2)C[C@H]1Cl

31
C10H14ClN3O3
H -2.8422 4.3895 -0.8605
C 0.9691 0.3184 -0.4360
N 1.3466 -1.7105 1.6483
C 0.1954 -1.8376 0.7433
C 0.0437 1.1459 -1.3441
Cl -1.8729 0.5833 -3.2960
H 0.3597 -0.0430 -3.1002
C -0.4314 0.0981 -2.3667
N 2.5984 -1.9981 1.2276
H 0.4783 -1.1107 3.4899
N 2.6051 -1.4111 3.4121
H 2.0023 0.4327 -0.7541
H -1.1136 -0.4338 1.0948
H 1.3668 -1.7287 -1.0015
H -3.5131 2.7697 -0.5155
H 0.9163 0.6616 0.5965
O -1.5055 2.8908 -1.0199
C 3.3130 -1.8011 2.3241
C 1.3670 -1.3705 2.9462
C -0.6489 -1.1687 -1.5576
H -2.4799 3.5690 0.6856
C -1.1217 1.7052 -0.5694
H -0.6822 -2.0528 -2.1900
H 0.5480 1.9709 -1.8404
O -1.6599 1.1428 0.3626
C -2.6675 3.4370 -0.3760
H 0.0348 -2.9047 0.5798
C 0.5355 -1.1657 -0.5819
H 4.3794 -1.9427 2.3313
H -1.5955 -1.0949 -1.0231
O -0.9249 -1.3405 1.3906

Structure: COC(=O)[C@H]1C[C@@H]([C@H](O)n2cncn2)C[C@H]1Cl

28
C9H15NO3
O -1.5047 -2.1713 -1.1109
H 0.8737 -4.0750 -3.1479
H -0.5745 -3.0558 -3.3796
C 0.6778 1.2947 2.0819
C -0.5281 0.8044 1.3083
H -1.5309 -1.0671 0.9923
H -1.4527 1.0445 -0.5835
C 0.0284 -3.6037 -2.6600
H -0.8786 3.3823 0.0870
H -0.4470 2.7697 2.9986
H -0.1377 2.9597 -1.4537
H 0.4066 0.2223 -1.8698
C 0.5464 0.3087 -0.7921
H -1.4408 1.1614 1.7888
N 0.4526 2.3379 2.9236
H -0.1400 -1.2107 2.0759
C -0.4674 1.2649 -0.1629
C 0.3539 -1.0415 -0.0516
C -0.3142 -2.0263 -0.9740
H -0.5945 -4.3459 -2.1682
H 1.2342 2.7335 3.4132
C -0.5148 -0.7220 1.1794
H 1.3230 -1.4387 0.2348
H 0.8403 2.9781 0.0117
O 0.5913 -2.7079 -1.6966
O 1.7850 0.8007 1.9540
C -0.1440 2.7312 -0.3882
H 1.5567 0.6717 -0.6107

Structure: COC(=O)[C@H]1C[C@H](C)[C@H](C(N)=O)C1